Enthalpies of isomers of C10H19NO3, calculated (isolated molecules, 298.15 K, machine-learned potential, ±0.6 kcal/mol):

isomer,relative enthalpy (kcal/mol)
CC(=O)O[C@H]1CN(C(C)(C)C)CCO1,16.4
COC[C@H](C(=O)NCC(C)=O)C(C)C,13.9
CO/C(CC(C)(C)C)=N/COC(C)=O,13.1
COC(=O)N1CCO[C@H](C(C)(C)C)C1,9.0
CO/C(CC(C)(C)C)=N/CCC(=O)O,6.3
CC(=O)[C@H](CCO)C(=O)NCC(C)C,0.0